Conformers, calculated (isolated molecules, atoms numbered as in the SMILES, hydrogens last, ±0.4 kJ/mol)

C=CCC=C=CCC#N:

conformer	shape	relative energy (kJ/mol)
1	C1-C2-C3-C4 -117°; C2-C3-C4-C5 -119°; C5-C6-C7-C8 -122°	0.00
2	C1-C2-C3-C4 -116°; C2-C3-C4-C5 -113°; C5-C6-C7-C8 122°	0.07
3	C1-C2-C3-C4 120°; C2-C3-C4-C5 -7°; C5-C6-C7-C8 -119°	0.18
4	C1-C2-C3-C4 -117°; C2-C3-C4-C5 -115°; C5-C6-C7-C8 -123°	0.46
5	C1-C2-C3-C4 121°; C2-C3-C4-C5 -118°; C5-C6-C7-C8 121°	1.81

CC(=O)N[C@H]1CO[C@H](C=O)C1:

conformer	shape	relative energy (kJ/mol)
1	C1-C2-N4-C5 175°; C2-N4-C5-C6 170°; O7-C8-C9-O10 -148°	0.00
2	C1-C2-N4-C5 -177°; C2-N4-C5-C6 76°; O7-C8-C9-O10 -150°	0.25
3	C1-C2-N4-C5 176°; C2-N4-C5-C6 74°; O7-C8-C9-O10 -154°	2.85
4	C1-C2-N4-C5 -178°; C2-N4-C5-C6 -65°; O7-C8-C9-O10 -151°	3.25
5	C1-C2-N4-C5 176°; C2-N4-C5-C6 167°; O7-C8-C9-O10 -14°	8.41

CC(=O)N[C@H]1CO[C@@H](C=O)C1:

conformer	shape	relative energy (kJ/mol)
1	C1-C2-N4-C5 179°; C2-N4-C5-C6 75°; O7-C8-C9-O10 127°; hydrogen bond N4-H···O10 2.27 Å	0.00
2	C1-C2-N4-C5 175°; C2-N4-C5-C6 76°; O7-C8-C9-O10 129°; hydrogen bond N4-H···O10 2.26 Å	0.36
3	C1-C2-N4-C5 178°; C2-N4-C5-C6 174°; O7-C8-C9-O10 170°	5.64
4	C1-C2-N4-C5 176°; C2-N4-C5-C6 162°; O7-C8-C9-O10 -147°	13.06

C#Cc1cccc(C(=O)NCS)c1:

conformer	shape	relative energy (kJ/mol)
1	C6-C7-C8-O9 21°; C7-C8-N10-C11 174°; C8-N10-C11-S12 -74°; N10-C11-S12-H21 69°	0.00
2	C6-C7-C8-O9 158°; C7-C8-N10-C11 -174°; C8-N10-C11-S12 75°; N10-C11-S12-H21 -69°	1.23
3	C6-C7-C8-O9 152°; C7-C8-N10-C11 173°; C8-N10-C11-S12 -77°; N10-C11-S12-H21 70°	3.73
4	C6-C7-C8-O9 -23°; C7-C8-N10-C11 -177°; C8-N10-C11-S12 -169°; N10-C11-S12-H21 71°	8.18
5	C6-C7-C8-O9 -156°; C7-C8-N10-C11 176°; C8-N10-C11-S12 170°; N10-C11-S12-H21 -71°	9.39

CC(C)c1ccc(Br)[nH]1:

conformer	shape	relative energy (kJ/mol)
1	C1-C2-C4-C5 117°	0.00
2	C1-C2-C4-C5 -62°	2.61

CC(=O)OC/C=C/C1CCC1:

conformer	shape	relative energy (kJ/mol)
1	C1-C2-O4-C5 -179°; C2-O4-C5-C6 -79°; O4-C5-C6-C7 -113°; C6-C7-C8-C9 -127°	0.00
2	C1-C2-O4-C5 179°; C2-O4-C5-C6 -178°; O4-C5-C6-C7 -122°; C6-C7-C8-C9 -129°	1.06
3	C1-C2-O4-C5 -179°; C2-O4-C5-C6 -177°; O4-C5-C6-C7 -121°; C6-C7-C8-C9 -128°	1.10
4	C1-C2-O4-C5 -178°; C2-O4-C5-C6 180°; O4-C5-C6-C7 -1°; C6-C7-C8-C9 128°	2.83